# Conformers (computed, isolated molecules, atoms numbered as in the SMILES, hydrogens last, machine-learned potential, ±0.1 kcal/mol)

## COC(=O)c1nc(C(C)=O)c[nH]1

conformer: shape | relative energy (kcal/mol)
1: C1-O2-C3-O4 0°; O2-C3-C5-N6 0°; N6-C7-C8-C9 0° | 0.00
2: C1-O2-C3-O4 0°; O2-C3-C5-N6 180°; N6-C7-C8-C9 0° | 1.88
3: C1-O2-C3-O4 0°; O2-C3-C5-N6 0°; N6-C7-C8-C9 -180° | 4.44
4: C1-O2-C3-O4 180°; O2-C3-C5-N6 0°; N6-C7-C8-C9 0° | 5.60
5: C1-O2-C3-O4 0°; O2-C3-C5-N6 180°; N6-C7-C8-C9 180° | 6.81

## COC(=O)c1nc(C(C)C)c[nH]1

1: C1-O2-C3-O4 0°; O2-C3-C5-N6 0°; N6-C7-C8-C9 62° | 0.00
2: C1-O2-C3-O4 0°; O2-C3-C5-N6 0°; N6-C7-C8-C9 118° | 1.19
3: C1-O2-C3-O4 0°; O2-C3-C5-N6 -179°; N6-C7-C8-C9 -175° | 1.86
4: C1-O2-C3-O4 0°; O2-C3-C5-N6 -180°; N6-C7-C8-C9 61° | 1.88
5: C1-O2-C3-O4 0°; O2-C3-C5-N6 180°; N6-C7-C8-C9 -117° | 3.11